## Geometry (computed, gas phase, Å, at the energy minimum)

### C=C(C)C[C@](N)(C#N)C(F)F, C7H10F2N2

21
C=C(C)C[C@](N)(C#N)C(F)F
C -2.380 0.344 -0.216
C -1.236 0.700 0.373
C -1.164 1.063 1.827
C 0.040 0.780 -0.428
C 0.876 -0.515 -0.408
N 0.100 -1.607 -0.963
C 1.385 -0.797 0.955
N 1.755 -1.054 2.020
C 2.072 -0.325 -1.338
F 2.869 0.672 -0.895
F 2.815 -1.458 -1.365
H -2.422 0.117 -1.273
H -3.302 0.285 0.345
H -0.817 2.092 1.939
H -2.142 0.976 2.296
H -0.461 0.430 2.368
H 0.666 1.596 -0.067
H -0.200 0.966 -1.476
H 0.593 -2.484 -0.861
H -0.786 -1.677 -0.480
H 1.739 -0.103 -2.350

Rotational constants (GHz): 1.719, 0.757, 0.694

### C=C(C)C[C@](N)(C#N)CCO, C8H14N2O

25
C=C(C)C[C@](N)(C#N)CCO
C 0.038 2.753 0.610
C -0.342 1.502 0.879
C -1.756 1.174 1.261
C 0.659 0.373 0.841
C 0.890 -0.265 -0.543
N 1.879 -1.337 -0.368
C 1.419 0.774 -1.460
N 1.878 1.547 -2.189
C -0.379 -0.852 -1.179
C -1.038 -1.963 -0.371
O -0.277 -3.153 -0.332
H 1.061 2.992 0.355
H -0.673 3.568 0.631
H -2.226 0.494 0.550
H -2.361 2.076 1.317
H -1.784 0.680 2.235
H 1.627 0.739 1.189
H 0.361 -0.431 1.516
H 2.708 -0.973 0.087
H 2.172 -1.688 -1.273
H -1.088 -0.038 -1.340
H -0.120 -1.246 -2.164
H -1.267 -1.617 0.642
H -1.986 -2.218 -0.843
H 0.608 -2.893 -0.050

Rotational constants (GHz): 1.328, 0.914, 0.649

### C=C(C)C[C@](N)(C#N)P(C)C, C8H15N2P

26
C=C(C)C[C@](N)(C#N)P(C)C
C -0.662 2.290 -2.118
C -0.443 1.995 -0.833
C -1.152 2.712 0.278
C 0.539 0.919 -0.451
C -0.107 -0.479 -0.254
N -0.857 -0.967 -1.407
C -0.993 -0.469 0.913
N -1.632 -0.476 1.879
P 1.263 -1.745 0.020
C 1.965 -1.169 1.612
C 0.281 -3.168 0.619
H -0.124 1.789 -2.912
H -1.372 3.054 -2.404
H -1.812 3.482 -0.116
H -1.741 2.027 0.887
H -0.427 3.184 0.944
H 1.060 1.203 0.465
H 1.286 0.800 -1.239
H -1.520 -0.261 -1.708
H -0.210 -1.113 -2.174
H 2.573 -0.278 1.469
H 1.192 -0.975 2.357
H 2.618 -1.958 1.985
H 0.966 -3.987 0.836
H -0.402 -3.485 -0.167
H -0.289 -2.926 1.516

Rotational constants (GHz): 1.531, 0.642, 0.602